Calculated positions (Å) and forces (eV/Å, ±0.009), distorted molecules. Atoms in the order of the SMILES, hydrogens last

## O=C(/C=C\[N+](=O)[O-])OC[SiH3]

Energy above the relaxed shape: 2.648 eV

atom x y z Fx Fy Fz
O1 0.960 -1.533 -0.758 0.766 2.833 0.312
C2 0.976 -0.284 -0.674 -1.956 -3.669 -0.512
C3 0.787 0.505 -1.908 6.050 -4.173 5.049
C4 -0.161 1.081 -2.354 -10.991 3.218 -0.908
N5 -1.596 0.991 -1.630 5.247 -0.798 0.987
O6 -1.636 0.373 -0.612 0.211 -1.961 1.884
O7 -2.460 1.642 -2.026 -3.756 3.026 -2.948
O8 0.941 0.399 0.436 0.968 -0.110 -0.124
C9 1.139 -0.419 1.636 -1.359 3.607 1.589
Si10 -0.603 -0.974 2.246 3.172 4.857 6.020
H11 1.565 0.539 -2.530 3.506 0.019 -2.047
H12 -0.386 1.593 -3.207 0.179 1.183 -2.265
H13 1.863 -1.130 1.494 1.480 -1.937 -0.661
H14 1.619 0.387 2.295 -0.945 -1.357 -0.362
H15 -1.127 -1.781 1.423 -2.713 -3.764 -3.856
H16 -1.346 0.406 2.518 0.562 -1.607 -0.425
H17 -0.329 -1.634 3.699 -0.420 0.634 -1.734

## CP(C)CC(=O)C[C@@H](O)C(N)=O

Energy above the relaxed shape: 8.578 eV

atom x y z Fx Fy Fz
C1 -0.441 1.898 1.745 -0.518 8.930 -11.493
P2 -2.111 1.527 1.361 -0.746 -1.487 0.945
C3 -2.354 2.318 -0.202 -1.504 -7.582 -2.679
C4 -1.885 -0.233 0.765 0.750 -2.684 2.651
C5 -0.720 -0.624 -0.005 0.817 2.857 -8.160
O6 -0.675 -0.341 -1.287 -0.792 -0.750 3.433
C7 0.543 -1.143 0.488 2.585 4.124 3.456
C8 1.940 -0.918 -0.283 -9.253 5.374 -4.899
O9 2.864 -0.798 0.504 2.566 3.429 6.800
C10 2.083 -1.789 -1.369 5.593 -8.476 -2.855
N11 1.157 -2.063 -2.358 -1.593 10.783 10.110
O12 3.305 -2.665 -1.226 -6.142 4.586 -0.963
H13 0.455 1.693 0.898 -2.562 0.690 1.690
H14 -0.425 3.149 1.936 0.104 -3.396 -0.489
H15 -0.104 1.513 2.466 4.425 -5.445 10.768
H16 -1.643 1.850 -0.954 -0.608 0.984 0.695
H17 -2.321 3.287 -0.140 -0.117 5.328 0.057
H18 -3.405 1.837 -0.519 1.976 1.685 0.434
H19 -2.818 -0.697 0.465 -0.064 0.315 -0.732
H20 -1.527 -0.982 1.552 -1.543 1.443 0.962
H21 0.528 -2.141 0.624 -0.420 -3.521 1.058
H22 0.770 -0.565 1.588 -0.620 -1.888 -2.729
H23 1.651 0.262 -0.904 0.750 -2.667 1.307
H24 3.580 -1.296 0.330 3.780 -3.100 -1.391
H25 1.363 -2.670 -2.931 2.426 -7.340 -7.500
H26 0.475 -1.227 -2.386 0.713 -2.191 -0.476

## C=C[C@@H](O/C=C/CF)C(=O)OC

Energy above the relaxed shape: 4.156 eV

atom x y z Fx Fy Fz
C1 1.109 -3.116 -0.538 11.873 -9.551 -11.195
C2 0.328 -2.654 0.181 -11.873 6.213 11.480
C3 0.272 -1.147 0.455 0.255 -1.117 3.649
O4 1.350 -0.521 -0.148 -0.940 1.331 0.008
C5 1.396 0.857 0.124 7.183 -5.699 -8.126
C6 0.787 1.534 0.927 -1.775 7.184 3.843
C7 1.241 3.018 1.050 -4.712 -2.444 3.716
F8 0.273 3.887 0.607 0.217 0.117 -0.403
C9 -1.089 -0.683 0.112 -5.755 1.981 1.447
O10 -2.188 -0.692 0.897 6.204 -0.389 -4.200
O11 -1.079 -0.112 -1.134 -1.887 -1.678 1.477
C12 -2.414 0.284 -1.532 1.148 5.667 0.435
H13 1.161 -4.291 -0.747 -0.241 2.560 0.587
H14 1.933 -2.619 -1.121 -1.235 -0.110 0.828
H15 -0.469 -3.234 0.840 1.688 1.146 -1.660
H16 0.317 -0.943 1.612 0.036 -0.746 -1.792
H17 2.247 1.198 -0.586 -1.635 -0.073 1.455
H18 0.091 1.137 1.547 -2.172 -0.641 1.858
H19 1.374 3.206 2.127 -0.128 0.124 -0.240
H20 2.129 3.132 0.641 3.888 0.891 -2.659
H21 -3.217 -0.366 -1.572 -0.772 -2.196 0.145
H22 -2.261 0.784 -2.537 -0.213 -0.686 1.234
H23 -2.770 1.138 -0.751 0.847 -1.886 -1.885

## [SiH3][C@@H]1C[C@H]1c1cccs1

Energy above the relaxed shape: 7.244 eV

atom x y z Fx Fy Fz
Si1 -1.202 0.697 -2.643 2.978 -6.456 -3.374
C2 -0.591 -0.503 -1.356 8.986 3.748 -6.448
C3 -1.368 -0.918 -0.392 -8.378 -4.946 4.776
C4 -0.706 0.335 -0.008 0.312 -1.367 -0.348
C5 0.404 0.280 0.910 1.661 2.882 0.599
C6 0.624 -0.414 2.085 -5.158 -2.271 -2.545
C7 1.831 -0.308 2.618 7.306 3.657 5.170
C8 2.585 0.863 2.291 -10.382 -3.761 -4.841
S9 1.802 1.684 0.660 -1.001 -3.962 3.286
H10 -1.501 -0.403 -4.078 0.384 1.355 2.044
H11 -2.390 1.173 -2.684 -5.298 2.018 1.153
H12 -0.531 1.564 -3.467 2.137 1.721 -0.492
H13 0.688 -0.915 -1.559 -4.275 0.988 0.649
H14 -2.637 -0.941 -0.625 3.591 0.093 0.935
H15 -1.069 -1.869 0.091 -0.376 0.836 0.099
H16 -1.301 1.169 -0.253 -0.262 1.363 0.829
H17 -0.168 -1.170 2.467 1.447 1.358 -0.845
H18 2.305 -0.696 3.656 -1.729 0.063 -2.562
H19 3.442 1.181 2.429 8.056 2.678 1.915

## CS(=O)(=O)NC(=O)NN

Energy above the relaxed shape: 0.345 eV

atom x y z Fx Fy Fz
C1 -0.273 -0.986 1.931 -0.291 -3.393 0.665
S2 -0.819 -1.450 0.338 -0.238 -0.597 -0.850
O3 -2.068 -2.151 0.465 0.926 0.445 -0.130
O4 0.299 -2.012 -0.392 -0.996 0.476 0.750
N5 -1.197 -0.006 -0.353 2.852 -0.229 -0.603
C6 -0.336 1.036 -0.837 1.613 -3.393 0.932
O7 -0.786 2.096 -1.078 -0.657 2.197 -0.639
N8 1.008 0.663 -0.905 -0.940 1.097 -0.233
N9 1.915 1.571 -1.510 0.386 -0.799 1.236
H10 0.007 -1.992 2.418 -0.233 1.578 -0.654
H11 0.568 -0.376 1.822 1.141 1.066 0.080
H12 -1.109 -0.597 2.469 -0.321 0.568 0.263
H13 -2.113 0.272 -0.310 -2.564 0.571 0.211
H14 1.255 -0.303 -1.009 -0.154 -0.251 -0.077
H15 1.460 2.049 -2.238 -0.827 0.443 -1.281
H16 2.078 2.289 -0.827 0.301 0.221 0.331

## CO[C@@H](O)COC(C)=O

Energy above the relaxed shape: 0.454 eV

atom x y z Fx Fy Fz
C1 2.476 -2.264 0.311 -0.594 3.214 2.174
O2 1.390 -1.748 -0.423 0.612 -0.528 -0.867
C3 0.632 -0.840 0.273 -2.689 -0.978 -0.548
O4 1.240 0.321 0.610 0.703 0.939 0.225
C5 -0.599 -0.641 -0.667 1.066 1.194 0.671
O6 -1.544 0.274 -0.104 0.328 1.434 -0.373
C7 -1.300 1.600 -0.394 -0.160 -0.713 0.769
C8 -2.355 2.478 0.228 -1.103 1.261 -2.729
O9 -0.343 1.980 -1.020 -0.210 -0.052 -0.071
H10 2.981 -2.929 -0.272 1.348 -1.660 -1.564
H11 2.119 -2.729 1.223 -0.112 -0.339 0.223
H12 3.124 -1.394 0.640 -0.362 -1.094 -0.457
H13 0.247 -1.317 1.180 0.281 0.163 0.360
H14 1.203 0.911 -0.153 0.071 0.052 0.078
H15 -0.240 -0.280 -1.625 -0.025 0.026 -0.152
H16 -1.158 -1.520 -0.782 -0.386 -1.385 -0.149
H17 -3.346 2.317 -0.373 1.714 0.201 1.299
H18 -2.075 3.566 0.103 -0.204 -1.344 0.122
H19 -2.492 2.255 1.250 -0.278 -0.392 0.986

## C/N=C(\CCC#N)OC

Energy above the relaxed shape: 0.878 eV

atom x y z Fx Fy Fz
C1 1.785 -1.077 0.740 1.703 1.160 -1.611
N2 0.564 -1.164 0.032 2.438 -3.889 -0.789
C3 -0.392 -0.443 0.187 -1.796 3.249 0.479
C4 -0.406 0.838 1.002 -3.406 -1.183 0.048
C5 -0.388 2.056 0.168 -0.354 2.058 -2.225
C6 0.915 2.209 -0.572 -5.608 -0.642 3.063
N7 1.878 2.346 -1.119 4.635 0.588 -2.577
O8 -1.526 -0.597 -0.517 -0.342 -0.334 -0.394
C9 -1.552 -1.767 -1.402 -1.791 0.551 1.585
H10 1.765 -1.112 1.770 -0.856 0.176 2.460
H11 2.325 -0.165 0.466 -0.106 0.165 0.070
H12 2.513 -1.841 0.527 -0.220 -0.713 -0.753
H13 0.365 0.880 1.665 2.283 -0.263 1.788
H14 -1.338 0.812 1.619 0.576 0.217 -0.514
H15 -1.207 2.007 -0.609 0.904 0.043 0.720
H16 -0.563 3.027 0.708 0.251 -1.116 -0.201
H17 -2.590 -1.656 -1.851 1.482 -0.600 0.424
H18 -1.421 -2.665 -0.738 -0.223 0.696 -1.055
H19 -0.765 -1.673 -2.115 0.430 -0.165 -0.518

## N=C(CCl)CC(N)=O

Energy above the relaxed shape: 5.035 eV

atom x y z Fx Fy Fz
N1 -0.535 -0.577 -1.505 7.753 1.866 3.556
C2 -0.648 -0.054 -0.367 0.360 3.914 -0.650
C3 -1.924 0.502 0.134 -2.376 -0.976 -3.969
Cl4 -3.398 -0.390 -0.796 0.835 0.692 0.072
C5 0.485 0.709 0.518 -2.255 0.696 -2.400
C6 1.585 -0.121 0.907 5.038 -2.437 -2.454
N7 2.283 -0.901 -0.224 -23.818 16.305 -5.852
O8 2.144 -0.006 1.963 -0.197 -0.313 0.746
H9 -1.209 -1.038 -1.889 -5.864 -2.631 -2.794
H10 -2.185 -0.015 0.931 -0.874 -1.065 4.746
H11 -2.273 1.527 0.015 0.974 -0.073 0.316
H12 -0.009 1.094 1.412 0.108 -0.134 -0.058
H13 0.923 1.622 -0.025 -0.793 -1.423 0.395
H14 2.883 -1.320 0.011 19.002 -13.988 7.050
H15 1.567 -1.043 -1.003 2.108 -0.433 1.294